Reaction enthalpies from bond strengths, computed (isolated molecules, 298.15 K, bond dissociation enthalpies in kJ/mol, ±2 kJ/mol)

O=CCCCCCS + hydrogen bromide (Br) → O=CCCCBr + CCS: ΔH 11 kJ/mol
  broken: C-C in O=CCCCCCS 368, Br-H in hydrogen bromide (Br) 365
  formed: C-Br in O=CCCCBr 301, C-H in CCS 421

OCCCCCCCl + hydrogen chloride (Cl) → OCCCCCCl + chloromethane (CCl): ΔH 30 kJ/mol
  broken: C-C in OCCCCCCCl 371, Cl-H in hydrogen chloride (Cl) 431
  formed: C-Cl in OCCCCCCl 357, C-H in chloromethane (CCl) 415

OCCCCCCS + hydrogen ([H][H]) → methanol (CO) + CCCCCS: ΔH -30 kJ/mol
  broken: C-C in OCCCCCCS 361, H-H in hydrogen ([H][H]) 435
  formed: C-H in methanol (CO) 402, C-H in CCCCCS 424